Computed electron affinities of radicals (gas phase, 298.15 K, machine-learned potential, ±3 kJ/mol):

{"radical": "[CH2]S(=O)(=O)c1ccc(OP(=O)(OC)OC)cc1", "anion": "[CH2-]S(=O)(=O)c1ccc(OP(=O)(OC)OC)cc1", "electron_affinity_kj_per_mol": 239.8}
{"radical": "COP(=O)(OC)c1ccc(C([O])=O)cc1", "anion": "COP(=O)(OC)c1ccc(C(=O)[O-])cc1", "electron_affinity_kj_per_mol": 376.7}